## Bond lengths and angles, computed (gas phase, atoms numbered as in the SMILES, hydrogens last)

### COc1cncc(N)c1

bond	length (Å)
C1-O2	1.416
O2-C3	1.357
C3:C4	1.393
C4:N5	1.339
N5:C6	1.324
C6:C7	1.402
C7-N8	1.393
C7:C9	1.386
C9:C3	1.392

angle	value (degrees)
C1-O2-C3	116.7
O2-C3-C4	124.8
O2-C3-C9	116.0
C4-C3-C9	119.2
C3-C4-N5	121.8
C4-N5-C6	118.9
N5-C6-C7	123.4
C6-C7-N8	120.4
C6-C7-C9	117.8
N8-C7-C9	121.7
C7-C9-C3	118.9

### COC[C@H](N)C(=O)NCOC(C)=O

bond	length (Å)
C1-O2	1.411
O2-C3	1.410
C3-C4	1.517
C4-N5	1.458
C4-C6	1.524
C6=O7	1.217
C6-N8	1.358
N8-C9	1.419
C9-O10	1.440
O10-C11	1.345
C11-C12	1.498
C11=O13	1.206

angle	value (degrees)
C1-O2-C3	111.5
O2-C3-C4	107.8
C3-C4-N5	109.0
C3-C4-C6	107.5
N5-C4-C6	112.3
C4-C6-O7	121.1
C4-C6-N8	114.6
O7-C6-N8	124.2
C6-N8-C9	121.8
N8-C9-O10	112.7
C9-O10-C11	114.3
O10-C11-C12	111.3
O10-C11-O13	123.2
C12-C11-O13	125.4

### CC(C)(C)[C@H]1CN(Cc2ccccc2)CCO1

bond	length (Å)
C1-C2	1.529
C2-C3	1.528
C2-C4	1.528
C2-C5	1.534
C5-C6	1.521
C6-N7	1.458
N7-C8	1.456
C8-C9	1.506
C9:C10	1.391
C10:C11	1.393
C11:C12	1.389
C12:C13	1.393
C13:C14	1.388
N7-C15	1.456
C15-C16	1.512
C16-O17	1.415
O17-C5	1.422
C14:C9	1.396

angle	value (degrees)
C1-C2-C3	108.7
C1-C2-C4	109.1
C1-C2-C5	108.1
C3-C2-C4	109.8
C3-C2-C5	109.5
C4-C2-C5	111.6
C2-C5-C6	115.4
C2-C5-O17	108.0
C6-C5-O17	109.4
C5-C6-N7	109.8
C6-N7-C8	110.7
C6-N7-C15	109.5
C8-N7-C15	111.1
N7-C8-C9	112.0

### Nc1ccc([C@H]2C=C2C(F)F)cc1

bond	length (Å)
N1-C2	1.398
C2:C3	1.396
C3:C4	1.388
C4:C5	1.395
C5-C6	1.491
C6-C7	1.509
C7=C8	1.293
C8-C9	1.472
C9-F10	1.359
C9-F11	1.356
C5:C12	1.393
C12:C13	1.388
C13:C2	1.395
C8-C6	1.504

angle	value (degrees)
N1-C2-C3	120.7
N1-C2-C13	120.7
C3-C2-C13	118.5
C2-C3-C4	120.6
C3-C4-C5	121.2
C4-C5-C6	122.2
C4-C5-C12	117.8
C6-C5-C12	120.0
C5-C6-C7	121.2
C5-C6-C8	121.0
C7-C6-C8	50.8
C6-C7-C8	64.4
C7-C8-C9	150.0
C7-C8-C6	64.8

### CC(=O)Oc1ccc2nc(C3CC3)[nH]c2c1

bond	length (Å)
C1-C2	1.499
C2=O3	1.199
C2-O4	1.361
O4-C5	1.396
C5:C6	1.398
C6:C7	1.386
C7:C8	1.393
C8:N9	1.387
N9:C10	1.308
C10-C11	1.467
C11-C12	1.510
C12-C13	1.493
C10:N14	1.373
N14:C15	1.378
C15:C16	1.389
C16:C5	1.383
C15:C8	1.405
C13-C11	1.510

angle	value (degrees)
C1-C2-O3	125.9
C1-C2-O4	109.8
O3-C2-O4	124.2
C2-O4-C5	118.3
O4-C5-C6	116.4
O4-C5-C16	120.6
C6-C5-C16	123.0
C5-C6-C7	120.6
C6-C7-C8	118.0
C7-C8-N9	129.9
C7-C8-C15	119.7
N9-C8-C15	110.3
C8-N9-C10	105.0
N9-C10-C11	125.5

### C=COB(OB(O)O)[C@H]1S[C@@H](F)[C@H]1OC

bond	length (Å)
C1=C2	1.327
C2-O3	1.372
O3-B4	1.367
B4-O5	1.344
O5-B6	1.382
B6-O7	1.359
B6-O8	1.355
B4-C9	1.587
C9-S10	1.843
S10-C11	1.813
C11-F12	1.371
C11-C13	1.550
C13-O14	1.407
O14-C15	1.424
C13-C9	1.540

angle	value (degrees)
C1-C2-O3	120.8
C2-O3-B4	121.6
O3-B4-O5	120.7
O3-B4-C9	114.2
O5-B4-C9	125.0
B4-O5-B6	137.2
O5-B6-O7	115.9
O5-B6-O8	123.3
O7-B6-O8	120.7
B4-C9-S10	117.6
B4-C9-C13	114.9
S10-C9-C13	91.7
C9-S10-C11	78.2
S10-C11-F12	114.7